Reaction thermochemistry, computed (gas phase, 298.15 K, ±0.4 kcal/mol)

reaction	type	ΔH (kcal/mol)	ΔG (kcal/mol)	log10 K
OC(O)C([SiH3])Cl + Cl = OC(O)C[SiH3] + ClCl	reverse of the chlorination of a saturated carbon	27.4	26.9	-19.7
OC(O)(Cl)C[SiH3] + Cl = OC(O)C[SiH3] + ClCl	reverse of the chlorination of a saturated carbon	32.9	33.3	-24.4
OC=C[SiH3] + O = OC(O)C[SiH3]	reverse of the loss of water	-12.9	-1.5	1.1
CC(O)O + C[SiH3] = OC(O)C[SiH3] + C	reverse of the exchange of groups with methane	0.0	1.4	-1.1
O=C(O)C[SiH3] + [H][H] = OC(O)C[SiH3]	reverse of the loss of hydrogen from the alcohol	-1.4	7.6	-5.6
CC[SiH3] + OCO = OC(O)C[SiH3] + C	reverse of the exchange of groups with methane	-8.8	-6.7	4.9
O=C([SiH3])CBr + [H][H] = OC([SiH3])CBr	reverse of the loss of hydrogen from the alcohol	-21.1	-11.9	8.7
CCBr + OC[SiH3] = OC([SiH3])CBr + C	reverse of the exchange of groups with methane	-6.8	-4.5	3.3
OC([SiH3])CCl + Br = OC([SiH3])CBr + Cl	reverse of the exchange of bromine for chlorine	-2.4	-2.4	1.7
C=C(O)[SiH3] + Br = OC([SiH3])CBr	reverse of the loss of hydrogen bromide	-11.3	-0.8	0.6
OC([SiH3])C(Cl)Br + Cl = OC([SiH3])CBr + ClCl	reverse of the chlorination of a saturated carbon	26.0	25.4	-18.6
OC([SiH3])(Cl)CBr + Cl = OC([SiH3])CBr + ClCl	reverse of the chlorination of a saturated carbon	32.6	31.6	-23.2
NCC(O)[SiH3] + Br = OC([SiH3])CBr + N	reverse of the exchange of bromine for amino	-4.5	-5.2	3.8
CBr + CC(O)[SiH3] = OC([SiH3])CBr + C	reverse of the exchange of groups with methane	-6.0	-4.5	3.3
OC([SiH3])C(Cl)Cl + Cl = OC([SiH3])CCl + ClCl	reverse of the chlorination of a saturated carbon	26.7	26.0	-19.1
O=C([SiH3])CCl + [H][H] = OC([SiH3])CCl	reverse of the loss of hydrogen from the alcohol	-21.2	-12.0	8.8
[SiH3]C=CCl + O = OC([SiH3])CCl	reverse of the loss of water	-5.8	5.4	-3.9
CCCl + OC[SiH3] = OC([SiH3])CCl + C	reverse of the exchange of groups with methane	-6.4	-4.1	3.0
C=C(O)[SiH3] + Cl = OC([SiH3])CCl	reverse of the loss of hydrogen chloride	-8.9	1.6	-1.1
OCC(O)[SiH3] + Cl = OC([SiH3])CCl + O	reverse of the exchange of chlorine for hydroxyl	-6.1	-6.5	4.8
CC(O)[SiH3] + CCl = OC([SiH3])CCl + C	reverse of the exchange of groups with methane	-6.0	-4.5	3.3
OC([SiH3])(Cl)CCl + Cl = OC([SiH3])CCl + ClCl	reverse of the chlorination of a saturated carbon	32.5	31.5	-23.1
OCC(O)C(Cl)B(O)O + Cl = OCC(O)CB(O)O + ClCl	reverse of the chlorination of a saturated carbon	25.9	25.4	-18.6
O=CC(O)CB(O)O + [H][H] = OCC(O)CB(O)O	reverse of the loss of hydrogen from the alcohol	-17.9	-9.2	6.7
OCC=CB(O)O + O = OCC(O)CB(O)O	reverse of the loss of water	-13.9	-2.7	2.0
CCB(O)O + OCCO = OCC(O)CB(O)O + C	reverse of the exchange of groups with methane	-11.4	-8.4	6.2
OC=CCB(O)O + O = OCC(O)CB(O)O	reverse of the loss of water	-11.7	0.3	-0.2
O=C(CO)CB(O)O + [H][H] = OCC(O)CB(O)O	reverse of the loss of hydrogen from the alcohol	-12.3	-3.5	2.6
CCO + OCCB(O)O = OCC(O)CB(O)O + C	reverse of the exchange of groups with methane	-8.7	-6.3	4.6
OB(O)CC(O)C(O)Cl + Cl = OCC(O)CB(O)O + ClCl	reverse of the chlorination of a saturated carbon	34.4	33.5	-24.5